Distorted molecules: calculated positions (Å), displacements from the relaxed shape (Å), forces (kJ/mol/Å, ±0.9) and work on the way back, half of force times distance (kJ/mol); atoms in the order of the SMILES, hydrogens last

O=C(/C=C\[C@@H](O)Cl)c1ccc([N+](=O)[O-])cc1

Positions:
O1 -1.318 -0.116 -1.662
C2 -0.948 -0.230 -0.501
C3 -1.835 -0.661 0.598
C4 -3.174 -0.761 0.597
C5 -4.197 -0.405 -0.438
O6 -3.871 0.486 -1.405
Cl7 -4.699 -2.040 -1.128
C8 0.487 0.026 -0.173
C9 0.909 0.355 1.115
C10 2.247 0.631 1.365
C11 3.143 0.550 0.313
N12 4.564 0.831 0.575
O13 4.873 1.159 1.709
O14 5.340 0.719 -0.360
C15 2.755 0.222 -0.978
C16 1.414 -0.030 -1.217
H17 -1.331 -0.991 1.496
H18 -3.624 -1.178 1.491
H19 -5.372 0.049 0.198
H20 -2.990 0.253 -1.750
H21 0.199 0.428 1.925
H22 2.598 0.903 2.348
H23 3.493 0.174 -1.762
H24 1.066 -0.271 -2.210

Displacements:
O1 0.000 0.000 0.000
C2 0.000 0.000 0.000
C3 0.000 0.000 0.000
C4 0.000 0.000 0.000
C5 0.000 0.000 0.000
O6 0.000 0.000 0.000
Cl7 0.000 0.000 0.000
C8 0.000 0.000 0.000
C9 0.000 0.000 0.000
C10 0.000 0.000 0.000
C11 0.000 0.000 0.000
N12 0.000 0.000 0.000
O13 0.000 0.000 0.000
O14 0.000 0.000 0.000
C15 0.000 0.000 0.000
C16 0.000 0.000 0.000
H17 0.000 0.000 0.000
H18 0.000 0.000 0.000
H19 -0.271 0.105 0.146
H20 0.000 0.000 0.000
H21 0.000 0.000 0.000
H22 0.000 0.000 0.000
H23 0.000 0.000 0.000
H24 0.000 0.000 0.000

Forces:
O1 -2.2 0.8 -0.4
C2 0.9 0.9 1.6
C3 3.4 4.6 -7.1
C4 -33.0 8.2 16.2
C5 -308.4 114.7 139.5
O6 -38.2 -13.4 35.3
Cl7 0.1 23.1 9.5
C8 2.6 -0.7 -2.4
C9 1.0 1.0 -0.3
C10 -0.7 -0.1 0.4
C11 -1.1 -0.3 -1.4
N12 -2.5 -0.1 -1.2
O13 1.3 0.4 3.8
O14 2.0 -0.3 -2.1
C15 -0.9 -0.1 0.2
C16 -0.7 0.9 0.9
H17 -1.7 -0.7 -0.4
H18 1.0 -1.3 -4.5
H19 365.9 -130.4 -189.0
H20 11.4 -6.1 0.4
H21 -1.1 -0.3 1.4
H22 0.0 -0.1 -0.1
H23 0.4 0.0 -0.3
H24 0.5 -0.5 0.2

Work:
O1 0.0
C2 0.0
C3 0.0
C4 0.0
C5 0.0
O6 0.0
Cl7 0.0
C8 0.0
C9 0.0
C10 0.0
C11 0.0
N12 0.0
O13 0.0
O14 0.0
C15 0.0
C16 0.0
H17 0.0
H18 0.0
H19 70.2
H20 0.0
H21 0.0
H22 0.0
H23 0.0
H24 0.0

Sum of the work: 70.2 kJ/mol. Energy above the relaxed shape: 96.0 kJ/mol

CP(C)C[C@@](O)(C#N)CCl

Positions:
C1 -1.908 -1.202 0.739
P2 -1.081 0.422 0.911
C3 -2.312 1.494 0.080
C4 0.172 0.337 -0.455
C5 1.553 -0.085 0.050
O6 2.010 0.774 1.071
C7 1.500 -1.482 0.554
N8 1.432 -2.471 0.939
C9 2.629 0.031 -1.026
Cl10 2.305 -1.022 -2.416
H11 -1.239 -1.999 1.056
H12 -2.785 -1.217 1.386
H13 -2.224 -1.384 -0.290
H14 -3.213 1.539 0.692
H15 -1.918 2.505 -0.014
H16 -2.575 1.117 -0.908
H17 0.282 1.348 -0.856
H18 -0.158 -0.319 -1.261
H19 1.283 0.889 1.699
H20 3.593 -0.247 -0.611
H21 2.656 1.059 -1.374

Displacements:
C1 0.000 0.000 0.000
P2 0.000 0.000 0.000
C3 0.000 0.000 0.000
C4 0.000 0.000 0.000
C5 0.000 0.000 0.000
O6 0.000 0.000 0.000
C7 0.000 0.000 0.000
N8 0.006 0.086 -0.035
C9 0.000 0.000 0.000
Cl10 0.000 0.000 0.000
H11 0.000 0.000 0.000
H12 0.000 0.000 0.000
H13 0.000 0.000 0.000
H14 0.000 0.000 0.000
H15 0.000 0.000 0.000
H16 0.000 0.000 0.000
H17 0.000 0.000 0.000
H18 0.000 0.000 0.000
H19 0.000 0.000 0.000
H20 0.000 0.000 0.000
H21 0.000 0.000 0.000

Forces:
C1 -5.3 1.0 -1.0
P2 1.6 0.5 -0.4
C3 -2.2 0.5 2.1
C4 1.7 3.0 1.3
C5 -0.2 -9.0 -0.2
O6 -1.6 1.3 2.5
C7 87.4 1306.6 -506.9
N8 -88.3 -1301.6 505.8
C9 -0.2 0.7 2.0
Cl10 0.0 -0.3 -0.4
H11 1.8 -1.9 0.5
H12 2.3 -0.1 -0.9
H13 1.0 0.2 1.4
H14 1.6 0.0 -1.4
H15 0.1 0.1 0.3
H16 -0.3 -0.5 -1.1
H17 -0.5 -0.9 0.2
H18 -0.7 -0.7 -1.0
H19 1.9 0.5 -1.4
H20 -0.7 0.7 -0.6
H21 0.7 0.0 -0.5

Work:
C1 0.0
P2 0.0
C3 0.0
C4 0.0
C5 0.0
O6 0.0
C7 0.0
N8 65.1
C9 0.0
Cl10 0.0
H11 0.0
H12 0.0
H13 0.0
H14 0.0
H15 0.0
H16 0.0
H17 0.0
H18 0.0
H19 0.0
H20 0.0
H21 0.0

Sum of the work: 65.1 kJ/mol. Energy above the relaxed shape: 58.6 kJ/mol